Bonds broken and formed, computed (gas phase, 298.15 K, bond dissociation enthalpies in kJ/mol, ±2 kJ/mol)

O=C1CC(Br)CCN1S + C (methane) → CC1CCN(S)C(=O)C1 + Br (hydrogen bromide)
Broken: C-Br in O=C1CC(Br)CCN1S 295, C-H in C (methane) 438
Formed: C-C in CC1CCN(S)C(=O)C1 375, Br-H in Br (hydrogen bromide) 365
ΔH = 733 - 740 = -7 kJ/mol

O=CC1(SC2CCCCC2[N+](=O)[O-])CC1 + Cl (hydrogen chloride) → O=CC1(SC2CCCCC2(Cl)[N+](=O)[O-])CC1 + [H][H] (hydrogen)
Broken: C-H in O=CC1(SC2CCCCC2[N+](=O)[O-])CC1 393, Cl-H in Cl (hydrogen chloride) 431
Formed: C-Cl in O=CC1(SC2CCCCC2(Cl)[N+](=O)[O-])CC1 311, H-H in [H][H] (hydrogen) 435
ΔH = 824 - 746 = 78 kJ/mol